Computed positions (Å), relaxed molecules. Atoms in the order of the SMILES, hydrogens last

# C#CC/C=C\OCC(=C)S

20
C#CC/C=C\OCC(=C)S
C -3.15 -0.41 -1.39
C -2.52 0.59 -1.14
C -1.74 1.79 -0.81
C -1.04 1.66 0.51
C 0.17 1.12 0.63
O 0.86 0.68 -0.46
C 1.95 -0.17 -0.17
C 1.53 -1.48 0.42
C 2.12 -1.99 1.50
S 0.29 -2.39 -0.45
H -3.71 -1.28 -1.62
H -1.00 1.95 -1.60
H -2.40 2.65 -0.81
H -1.54 2.00 1.41
H 0.68 1.01 1.59
H 2.45 -0.32 -1.12
H 2.64 0.33 0.52
H 1.84 -2.95 1.91
H 2.93 -1.46 1.98
H -0.39 -1.32 -0.89

Bonds of each atom but hydrogen, with their lengths:
C1: C2 1.21, H11 1.06
C2: C1 1.21, C3 1.47
C3: C2 1.47, C4 1.50, H12 1.09, H13 1.08
C4: C3 1.50, C5 1.33, H14 1.08
C5: C4 1.33, O6 1.36, H15 1.09
O6: C5 1.36, C7 1.41
C7: O6 1.41, C8 1.50, H16 1.08, H17 1.10
C8: C7 1.50, C9 1.33, S10 1.77
C9: C8 1.33, H18 1.08, H19 1.08
S10: C8 1.77, H20 1.34

# CC(=O)NC(=O)CCC(=O)c1ccc(N)cc1

31
CC(=O)NC(=O)CCC(=O)c1ccc(N)cc1
C -4.04 2.82 1.01
C -3.63 1.38 1.15
O -3.86 0.72 2.14
N -2.97 0.77 0.08
C -2.54 1.32 -1.11
O -2.69 2.48 -1.42
C -1.83 0.33 -2.02
C -0.36 0.17 -1.66
C -0.12 -0.80 -0.52
O -1.05 -1.39 0.00
C 1.27 -1.01 -0.06
C 1.50 -1.88 1.01
C 2.78 -2.12 1.48
C 3.88 -1.49 0.88
N 5.15 -1.67 1.38
C 3.66 -0.62 -0.19
C 2.37 -0.39 -0.65
H -4.58 3.09 1.91
H -3.16 3.45 0.89
H -4.65 2.96 0.13
H -2.70 -0.19 0.26
H -2.32 -0.64 -2.00
H -1.91 0.75 -3.02
H 0.09 1.13 -1.43
H 0.19 -0.22 -2.53
H 0.65 -2.37 1.47
H 2.94 -2.78 2.31
H 5.91 -1.47 0.75
H 5.29 -2.52 1.91
H 4.50 -0.12 -0.66
H 2.23 0.29 -1.48

Bonds of each atom but hydrogen, with their lengths:
C1: C2 1.50, H18 1.08, H19 1.09, H20 1.08
C2: C1 1.50, O3 1.21, N4 1.40
O3: C2 1.21
N4: C2 1.40, C5 1.38, H21 1.01
C5: N4 1.38, O6 1.21, C7 1.52
O6: C5 1.21
C7: C5 1.52, C8 1.52, H22 1.09, H23 1.09
C8: C7 1.52, C9 1.52, H24 1.08, H25 1.10
C9: C8 1.52, O10 1.22, C11 1.48
O10: C9 1.22
C11: C9 1.48, C12 1.40, C17 1.39
C12: C11 1.40, C13 1.38, H26 1.08
C13: C12 1.38, C14 1.40, H27 1.07
C14: C13 1.40, N15 1.38, C16 1.40
N15: C14 1.38, H28 1.01, H29 1.01
C16: C14 1.40, C17 1.39, H30 1.08
C17: C11 1.39, C16 1.39, H31 1.08

# Nc1ccc([C@@H]2C(=O)N[C@@H]2CCl)cc1

25
Nc1ccc([C@@H]2C(=O)N[C@@H]2CCl)cc1
N -3.39 -2.08 -1.07
C -2.38 -1.31 -0.49
C -1.51 -1.87 0.46
C -0.47 -1.12 0.99
C -0.25 0.20 0.59
C 0.91 0.96 1.14
C 1.12 2.41 0.67
O 0.47 3.42 0.70
N 2.36 2.12 0.17
C 2.33 0.70 0.51
C 2.37 -0.23 -0.67
Cl 3.96 -0.12 -1.47
C -1.12 0.75 -0.35
C -2.17 0.01 -0.88
H -4.16 -1.55 -1.43
H -3.71 -2.85 -0.50
H -1.66 -2.90 0.78
H 0.18 -1.57 1.73
H 0.95 0.89 2.23
H 3.06 2.69 -0.28
H 3.09 0.42 1.24
H 2.23 -1.26 -0.37
H 1.62 0.04 -1.41
H -0.99 1.78 -0.66
H -2.83 0.46 -1.61

Bonds of each atom but hydrogen, with their lengths:
N1: C2 1.40, H15 1.00, H16 1.01
C2: N1 1.40, C3 1.40, C14 1.39
C3: C2 1.40, C4 1.39, H17 1.09
C4: C3 1.39, C5 1.40, H18 1.08
C5: C4 1.40, C6 1.49, C13 1.39
C6: C5 1.49, C7 1.54, C10 1.58, H19 1.09
C7: C6 1.54, O8 1.20, N9 1.37
O8: C7 1.20
N9: C7 1.37, C10 1.46, H20 1.01
C10: C6 1.58, N9 1.46, C11 1.50, H21 1.09
C11: C10 1.50, Cl12 1.78, H22 1.08, H23 1.09
Cl12: C11 1.78
C13: C5 1.39, C14 1.39, H24 1.08
C14: C2 1.39, C13 1.39, H25 1.08

# C[S@@](=O)[C@H]1CC[C@H](C#N)C1

21
C[S@@](=O)[C@H]1CC[C@H](C#N)C1
C 0.09 -2.78 -1.04
S -1.18 -1.72 -0.34
O -1.14 -1.94 1.13
C -0.35 -0.13 -0.64
C -1.28 0.99 -0.12
C -0.62 1.47 1.17
C 0.88 1.34 0.87
C 1.31 2.43 -0.02
N 1.62 3.26 -0.75
C 0.96 -0.02 0.15
H 0.20 -2.57 -2.10
H 1.03 -2.63 -0.51
H -0.25 -3.81 -0.91
H -0.21 -0.07 -1.72
H -1.30 1.81 -0.85
H -2.30 0.65 0.03
H -0.86 0.77 1.98
H -0.92 2.47 1.47
H 1.49 1.37 1.76
H 0.98 -0.79 0.92
H 1.84 -0.11 -0.47

Bonds of each atom but hydrogen, with their lengths:
C1: S2 1.80, H11 1.09, H12 1.09, H13 1.09
S2: C1 1.80, O3 1.49, C4 1.82
O3: S2 1.49
C4: S2 1.82, C5 1.55, C10 1.53, H14 1.09
C5: C4 1.55, C6 1.53, H15 1.10, H16 1.09
C6: C5 1.53, C7 1.54, H17 1.10, H18 1.09
C7: C6 1.54, C8 1.47, C10 1.54, H19 1.08
C8: C7 1.47, N9 1.15
N9: C8 1.15
C10: C4 1.53, C7 1.54, H20 1.09, H21 1.08

# C=CO[C@@H](/C=C\c1ccc(N)cc1)[S@@](C)=O

31
C=CO[C@@H](/C=C\c1ccc(N)cc1)[S@@](C)=O
C -2.62 -1.19 -0.26
C -3.22 -0.14 -0.81
O -2.64 1.02 -1.24
C -1.24 1.13 -1.07
C -0.50 0.42 -2.15
C 0.53 -0.42 -1.98
C 1.18 -0.77 -0.71
C 1.48 -2.11 -0.45
C 2.06 -2.50 0.75
C 2.38 -1.54 1.72
N 2.91 -1.93 2.95
C 2.11 -0.20 1.45
C 1.52 0.18 0.25
S -0.92 2.94 -1.15
C -1.80 3.33 0.37
O 0.52 3.12 -0.85
H -1.55 -1.27 -0.10
H -3.24 -2.02 0.04
H -4.28 -0.10 -0.98
H -0.94 0.80 -0.07
H -0.90 0.59 -3.15
H 0.90 -0.94 -2.86
H 1.25 -2.87 -1.19
H 2.27 -3.54 0.94
H 3.42 -2.80 2.93
H 3.43 -1.21 3.42
H 2.38 0.56 2.18
H 1.36 1.23 0.04
H -1.31 2.80 1.19
H -2.84 3.04 0.27
H -1.71 4.41 0.51

Bonds of each atom but hydrogen, with their lengths:
C1: C2 1.33, H17 1.08, H18 1.08
C2: C1 1.33, O3 1.37, H19 1.07
O3: C2 1.37, C4 1.41
C4: O3 1.41, C5 1.49, S14 1.84, H20 1.09
C5: C4 1.49, C6 1.34, H21 1.09
C6: C5 1.34, C7 1.47, H22 1.09
C7: C6 1.47, C8 1.40, C13 1.39
C8: C7 1.40, C9 1.39, H23 1.09
C9: C8 1.39, C10 1.40, H24 1.08
C10: C9 1.40, N11 1.39, C12 1.39
N11: C10 1.39, H25 1.01, H26 1.00
C12: C10 1.39, C13 1.39, H27 1.09
C13: C7 1.39, C12 1.39, H28 1.08
S14: C4 1.84, C15 1.80, O16 1.48
C15: S14 1.80, H29 1.09, H30 1.08, H31 1.09
O16: S14 1.48

# CP(C)c1cccc(CN)c1

25
CP(C)c1cccc(CN)c1
C 2.04 2.24 0.56
P 1.52 1.75 -1.13
C 2.64 0.31 -1.37
C -0.06 0.89 -0.75
C -1.21 1.30 -1.43
C -2.43 0.69 -1.17
C -2.51 -0.34 -0.24
C -1.38 -0.75 0.46
C -1.48 -1.84 1.50
N -0.30 -2.70 1.49
C -0.16 -0.13 0.19
H 3.04 2.67 0.51
H 1.36 3.00 0.94
H 2.05 1.40 1.25
H 3.66 0.67 -1.47
H 2.60 -0.39 -0.53
H 2.37 -0.22 -2.28
H -1.14 2.09 -2.17
H -3.32 1.00 -1.71
H -3.46 -0.82 -0.05
H -1.53 -1.38 2.49
H -2.42 -2.38 1.35
H -0.25 -3.20 0.61
H -0.36 -3.39 2.22
H 0.71 -0.48 0.73

Bonds of each atom but hydrogen, with their lengths:
C1: P2 1.83, H12 1.09, H13 1.09, H14 1.09
P2: C1 1.83, C3 1.84, C4 1.84
C3: P2 1.84, H15 1.09, H16 1.09, H17 1.09
C4: P2 1.84, C5 1.40, C11 1.39
C5: C4 1.40, C6 1.39, H18 1.08
C6: C5 1.39, C7 1.39, H19 1.09
C7: C6 1.39, C8 1.39, H20 1.08
C8: C7 1.39, C9 1.51, C11 1.39
C9: C8 1.51, N10 1.46, H21 1.09, H22 1.09
N10: C9 1.46, H23 1.01, H24 1.01
C11: C4 1.39, C8 1.39, H25 1.08